Computed bond dissociation enthalpies (isolated molecules, 298.15 K, some bonds left out, from a machine-learned potential, ±1.9 kJ/mol):

COP(C)(=O)OCO:

bond	radicals formed	bond dissociation enthalpy (kJ/mol)
O-P	CO[P](C)=O + [O]CO	467
O-P	C[O] (methoxy radical) + C[P](=O)OCO	466
O-H	COP(C)(=O)OC[O] + [H] (hydrogen atom)	449
C-H	[CH2]P(=O)(OC)OCO + [H] (hydrogen atom)	435
C-O	[CH2]OP(C)(=O)OC + [OH] (hydroxyl radical)	429
C-H	[CH2]OP(C)(=O)OCO + [H] (hydrogen atom)	420
C-O	COP(C)([O])=O + [CH2]O	409
C-H	COP(C)(=O)O[CH]O + [H] (hydrogen atom)	405
C-P	CO[P](=O)OCO + [CH3] (methyl radical)	399
C-O	[CH3] (methyl radical) + CP([O])(=O)OCO	387

COCSCNC(C)=O:

bond	radicals formed	bond dissociation enthalpy (kJ/mol)
N-H	COCSC[N]C(C)=O + [H] (hydrogen atom)	453
C-H	[CH2]C(=O)NCSCOC + [H] (hydrogen atom)	411
C-H	[CH2]OCSCNC(C)=O + [H] (hydrogen atom)	408
C-N	COCSC[NH] + C[C]=O (acetyl radical)	405
C-N	[CH2]SCOC + CC([NH])=O	377
C-H	COCS[CH]NC(C)=O + [H] (hydrogen atom)	375
C-C	COCSCN[C]=O + [CH3] (methyl radical)	371
C-O	[CH3] (methyl radical) + CC(=O)NCSC[O]	345
C-O	C[O] (methoxy radical) + [CH2]SCNC(C)=O	336
C-S	[CH2]OC + CC(=O)NC[S]	308
C-S	COC[S] + [CH2]NC(C)=O	289

C1CC2CNC2CS1:

bond	radicals formed	bond dissociation enthalpy (kJ/mol)
C-H	[CH]1CSCC2NCC12 + [H] (hydrogen atom)	408
C-H	C1C[C]2CNC2CS1 + [H] (hydrogen atom)	407
N-H	C1CC2C[N]C2CS1 + [H] (hydrogen atom)	395
C-H	[CH]1NC2CSCCC12 + [H] (hydrogen atom)	392
C-H	[CH]1SCCC2CNC12 + [H] (hydrogen atom)	380
C-H	C1CC2CN[C]2CS1 + [H] (hydrogen atom)	380
C-H	[CH]1CC2CNC2CS1 + [H] (hydrogen atom)	380

CC1SNCC1C#N:

bond	radicals formed	bond dissociation enthalpy (kJ/mol)
C-C	CC1[CH]CNS1 + [C]#N	494
C-H	[CH2]C1SNCC1C#N + [H] (hydrogen atom)	421
C-H	CC1SN[CH]C1C#N + [H] (hydrogen atom)	401
C-H	C[C]1SNCC1C#N + [H] (hydrogen atom)	381
C-H	CC1SNC[C]1C#N + [H] (hydrogen atom)	377
C-C	[CH3] (methyl radical) + N#CC1[CH]SNC1	345
N-H	CC1S[N]CC1C#N + [H] (hydrogen atom)	333

CS(=O)CC(N)C#N:

bond	radicals formed	bond dissociation enthalpy (kJ/mol)
C-C	CS(=O)C[CH]N + [C]#N	443
N-H	CS(=O)CC([NH])C#N + [H] (hydrogen atom)	432
C-H	[CH2]S(=O)CC(N)C#N + [H] (hydrogen atom)	424
C-H	CS(=O)[CH]C(N)C#N + [H] (hydrogen atom)	420
C-H	CS(=O)C[C](N)C#N + [H] (hydrogen atom)	324
C-N	CS(=O)C[CH]C#N + [NH2] (amino radical)	320
C-C	[CH2]S(C)=O + N#C[CH]N	305
C-S	[CH3] (methyl radical) + N#CC(N)C[S]=O	229
C-S	C[S]=O + [CH2]C(N)C#N	227

Cc1cc(N)[nH]n1:

bond	radicals formed	bond dissociation enthalpy (kJ/mol)
C-H	Cc1[c]c(N)[nH]n1 + [H] (hydrogen atom)	503
C-C	[CH3] (methyl radical) + Nc1c[c]n[nH]1	455
C-N	Cc1c[c][nH]n1 + [NH2] (amino radical)	453
C-H	[CH2]c1cc(N)[nH]n1 + [H] (hydrogen atom)	384
N-H	CC1=N[N]C(N)=C1 + [H] (hydrogen atom)	374
N-H	Cc1cc([NH])[nH]n1 + [H] (hydrogen atom)	351